**Bond dissociation enthalpies, calculated (isolated molecules, 298.15 K, machine-learned potential, ±0.02 eV)**

CS(=O)NC(=S)Nc1cccs1:

| bond | radicals formed | bond dissociation enthalpy (eV) |
| --- | --- | --- |
| N-S | C[S]=O + [NH]C(=S)Nc1cccs1 | 2.027 |
| C-S | methyl radical, [CH3] + O=[S]NC(=S)Nc1cccs1 | 2.358 |
| C-N | CS(=O)N[C]=S + [NH]c1cccs1 | 3.000 |
| C-N | CS([NH])=O + S=[C]Nc1cccs1 | 3.384 |
| N-H | CS(=O)NC(=S)[N]c1cccs1 + hydrogen atom, [H] | 3.701 |
| N-H | CS(=O)[N]C(=S)Nc1cccs1 + hydrogen atom, [H] | 3.837 |
| C-N | CS(=O)NC([NH])=S + [c]1cccs1 | 4.220 |
| C-H | [CH2]S(=O)NC(=S)Nc1cccs1 + hydrogen atom, [H] | 4.479 |
| C-H | CS(=O)NC(=S)Nc1c[c]cs1 + hydrogen atom, [H] | 5.028 |
| C-H | CS(=O)NC(=S)Nc1[c]ccs1 + hydrogen atom, [H] | 5.066 |
| C-H | CS(=O)NC(=S)Nc1cc[c]s1 + hydrogen atom, [H] | 5.079 |

C=CC(C#N)CC(C=C)OC(C)=O:

| bond | radicals formed | bond dissociation enthalpy (eV) |
| --- | --- | --- |
| C-C | C=C[CH]C#N + [CH2]C(C=C)OC(C)=O | 3.140 |
| C-O | C=C[CH]CC(C#N)C=C + CC([O])=O | 3.314 |
| C-C | [CH2]C(C#N)C=C + C=C[CH]OC(C)=O | 3.342 |
| C-H | C=C[C](C#N)CC(C=C)OC(C)=O + hydrogen atom, [H] | 3.440 |
| C-H | C=C[C](CC(C#N)C=C)OC(C)=O + hydrogen atom, [H] | 3.695 |
| C-C | vinyl radical, [CH]=C + C=CC(C[CH]C#N)OC(C)=O | 4.003 |
| C-C | C=CC(C#N)CC(C=C)O[C]=O + methyl radical, [CH3] | 4.109 |
| C-H | [CH2]C(=O)OC(C=C)CC(C#N)C=C + hydrogen atom, [H] | 4.307 |
| C-C | C=CC(C#N)C[CH]OC(C)=O + vinyl radical, [CH]=C | 4.353 |
| C-O | C=CC([O])CC(C#N)C=C + acetyl radical, C[C]=O | 4.369 |
| C-H | C=CC(C#N)[CH]C(C=C)OC(C)=O + hydrogen atom, [H] | 4.392 |
| C-C | C=C[CH]CC(C=C)OC(C)=O + [C]#N | 4.553 |
| C-H | C=[C]C(C#N)CC(C=C)OC(C)=O + hydrogen atom, [H] | 4.758 |
| C-H | C=[C]C(CC(C#N)C=C)OC(C)=O + hydrogen atom, [H] | 4.782 |
| C-H | [CH]=CC(CC(C#N)C=C)OC(C)=O + hydrogen atom, [H] | 4.857 |
| C-H | [CH]=CC(C#N)CC(C=C)OC(C)=O + hydrogen atom, [H] | 4.866 |

CNC1(C#N)CCSC1:

| bond | radicals formed | bond dissociation enthalpy (eV) |
| --- | --- | --- |
| C-N | C[NH] + N#C[C]1CCSC1 | 3.202 |
| C-N | methyl radical, [CH3] + N#CC1([NH])CCSC1 | 3.662 |
| C-H | CNC1(C#N)C[CH]SC1 + hydrogen atom, [H] | 3.986 |
| C-H | CNC1(C#N)[CH]SCC1 + hydrogen atom, [H] | 3.997 |
| C-H | [CH2]NC1(C#N)CCSC1 + hydrogen atom, [H] | 4.103 |
| N-H | C[N]C1(C#N)CCSC1 + hydrogen atom, [H] | 4.187 |
| C-H | CNC1(C#N)[CH]CSC1 + hydrogen atom, [H] | 4.365 |
| C-C | CN[C]1CCSC1 + [C]#N | 4.834 |

CC(=O)NC1COC(c2ccccc2)C1:

| bond | radicals formed | bond dissociation enthalpy (eV) |
| --- | --- | --- |
| C-H | CC(=O)NC1CO[C](c2ccccc2)C1 + hydrogen atom, [H] | 3.541 |
| C-C | methyl radical, [CH3] + O=[C]NC1COC(c2ccccc2)C1 | 3.857 |
| C-H | CC(=O)NC1[CH]OC(c2ccccc2)C1 + hydrogen atom, [H] | 4.074 |
| C-H | CC(=O)N[C]1COC(c2ccccc2)C1 + hydrogen atom, [H] | 4.110 |
| C-N | CC([NH])=O + [CH]1COC(c2ccccc2)C1 | 4.147 |
| C-N | acetyl radical, C[C]=O + [NH]C1COC(c2ccccc2)C1 | 4.227 |
| C-C | CC(=O)NC1C[CH]OC1 + phenyl radical, [c]1ccccc1 | 4.298 |
| C-H | [CH2]C(=O)NC1COC(c2ccccc2)C1 + hydrogen atom, [H] | 4.307 |
| C-H | CC(=O)NC1[CH]C(c2ccccc2)OC1 + hydrogen atom, [H] | 4.383 |
| N-H | CC(=O)[N]C1COC(c2ccccc2)C1 + hydrogen atom, [H] | 4.641 |
| C-H | CC(=O)NC1COC(c2[c]cccc2)C1 + hydrogen atom, [H] | 4.865 |
| C-H | CC(=O)NC1COC(c2c[c]ccc2)C1 + hydrogen atom, [H] | 4.874 |
| C-H | CC(=O)NC1COC(c2cc[c]cc2)C1 + hydrogen atom, [H] | 4.902 |

C#CNC1(P(C)C)CCCS1:

| bond | radicals formed | bond dissociation enthalpy (eV) |
| --- | --- | --- |
| C-N | C#C[NH] + CP(C)[C]1CCCS1 | 2.476 |
| C-P | C#CN[C]1CCCS1 + C[P]C | 2.761 |
| C-P | C#CNC1([P]C)CCCS1 + methyl radical, [CH3] | 3.187 |
| N-H | C#C[N]C1(P(C)C)CCCS1 + hydrogen atom, [H] | 3.596 |
| C-H | C#CNC1(P(C)C)CC[CH]S1 + hydrogen atom, [H] | 4.015 |
| C-H | C#CNC1(P(C)C)[CH]CCS1 + hydrogen atom, [H] | 4.176 |
| C-H | C#CNC1(P([CH2])C)CCCS1 + hydrogen atom, [H] | 4.227 |
| C-H | C#CNC1(P(C)C)C[CH]CS1 + hydrogen atom, [H] | 4.320 |
| C-N | [C]#C + CP(C)C1([NH])CCCS1 | 4.895 |
| C-H | [C]#CNC1(P(C)C)CCCS1 + hydrogen atom, [H] | 4.952 |

C=CCc1cc(C(O)CN)sc1C(C)Cl:

| bond | radicals formed | bond dissociation enthalpy (eV) |
| --- | --- | --- |
| C-Cl | C=CCc1cc(C(O)CN)sc1[CH]C + chlorine atom, [Cl] | 2.986 |
| C-C | C=CCc1cc([CH]O)sc1C(C)Cl + [CH2]N | 2.991 |
| C-C | C=CCc1cc(C(O)CN)sc1[CH]Cl + methyl radical, [CH3] | 3.266 |
| C-H | C=CCc1cc([C](O)CN)sc1C(C)Cl + hydrogen atom, [H] | 3.433 |
| C-O | C=CCc1cc([CH]CN)sc1C(C)Cl + hydroxyl radical, [OH] | 3.612 |
| C-H | C=C[CH]c1cc(C(O)CN)sc1C(C)Cl + hydrogen atom, [H] | 3.614 |
| C-H | C=CCc1cc(C(O)CN)sc1[C](C)Cl + hydrogen atom, [H] | 3.732 |
| C-C | vinyl radical, [CH]=C + [CH2]c1cc(C(O)CN)sc1C(C)Cl | 3.819 |
| C-N | [CH2]C(O)c1cc(CC=C)c(C(C)Cl)s1 + amino radical, [NH2] | 3.914 |
| C-C | allyl radical, [CH2]C=C + CC(Cl)c1[c]cc(C(O)CN)s1 | 3.965 |
| C-H | C=CCc1cc(C(O)[CH]N)sc1C(C)Cl + hydrogen atom, [H] | 4.109 |
| N-H | C=CCc1cc(C(O)C[NH])sc1C(C)Cl + hydrogen atom, [H] | 4.415 |
| C-H | [CH2]C(Cl)c1sc(C(O)CN)cc1CC=C + hydrogen atom, [H] | 4.417 |
| C-C | C=CCc1c[c]sc1C(C)Cl + NC[CH]O | 4.484 |
| C-C | C=CCc1[c]sc(C(O)CN)c1 + C[CH]Cl | 4.561 |
| O-H | C=CCc1cc(C([O])CN)sc1C(C)Cl + hydrogen atom, [H] | 4.647 |
| C-H | C=[C]Cc1cc(C(O)CN)sc1C(C)Cl + hydrogen atom, [H] | 4.705 |
| C-H | [CH]=CCc1cc(C(O)CN)sc1C(C)Cl + hydrogen atom, [H] | 4.843 |
| C-H | C=CCc1[c]c(C(O)CN)sc1C(C)Cl + hydrogen atom, [H] | 4.992 |